Conformers, calculated (gas phase, atoms numbered as in the SMILES, hydrogens last, from a machine-learned potential, ±0.4 kJ/mol):

COC(=O)c1ocnc1F:

conformer,shape,ΔE (kJ/mol)
1,C1-O2-C3-O4 0°; O2-C3-C5-O6 -180°,0.00
2,C1-O2-C3-O4 0°; O2-C3-C5-O6 0°,1.77

COC(=O)c1onc2c1[C@]1(C)O[C@H](NN)C[C@H]1C2:

conformer,shape,ΔE (kJ/mol)
1,C1-O2-C3-O4 0°; O2-C3-C5-O6 -8°; O12-C13-N14-N15 52°; C13-N14-N15-H27 -32°,0.00
2,C1-O2-C3-O4 -1°; O2-C3-C5-O6 175°; O12-C13-N14-N15 52°; C13-N14-N15-H27 -33°,0.06
3,C1-O2-C3-O4 -1°; O2-C3-C5-O6 175°; O12-C13-N14-N15 62°; C13-N14-N15-H27 -79°,2.43
4,C1-O2-C3-O4 0°; O2-C3-C5-O6 -7°; O12-C13-N14-N15 62°; C13-N14-N15-H27 165°,3.36

COC(=O)c1onc2c1[C@]1(C)O[C@@H](NN)C[C@H]1C2:

conformer,shape,ΔE (kJ/mol)
1,C1-O2-C3-O4 -1°; O2-C3-C5-O6 176°; O12-C13-N14-N15 -53°; C13-N14-N15-H27 -86°,0.00
2,C1-O2-C3-O4 0°; O2-C3-C5-O6 -8°; O12-C13-N14-N15 -53°; C13-N14-N15-H27 -85°,0.15
3,C1-O2-C3-O4 0°; O2-C3-C5-O6 -8°; O12-C13-N14-N15 60°; C13-N14-N15-H27 159°,1.16
4,C1-O2-C3-O4 -1°; O2-C3-C5-O6 175°; O12-C13-N14-N15 -63°; C13-N14-N15-H27 79°,4.03
5,C1-O2-C3-O4 0°; O2-C3-C5-O6 -9°; O12-C13-N14-N15 -63°; C13-N14-N15-H27 78°,4.03